## Vibrations, calculated (isolated molecules, harmonic)

### CCOc1cnncc1S[C@@H]1S[C@@]1(C[C@H]1CCOO1)S(C)(=O)=O, C13H18N2O5S3

Vibrational wavenumbers, cm⁻¹: 18, 25, 30, 41, 52, 64, 90, 106, 110, 119, 139, 151, 166, 186, 203, 221, 224, 238, 258, 273, 276, 287, 297, 309, 329, 342, 356, 430, 444, 468, 478, 505, 517, 546, 584, 612, 629, 668, 687, 723, 738, 753, 773, 791, 798, 825, 837, 844, 855, 885, 905, 946, 950, 958, 969, 970, 978, 983, 1007, 1043, 1047, 1059, 1075, 1083, 1126, 1144, 1153, 1173, 1186, 1186, 1223, 1245, 1251, 1273, 1283, 1292, 1306, 1315, 1318, 1327, 1344, 1348, 1356, 1361, 1379, 1399, 1406, 1436, 1452, 1455, 1463, 1487, 1495, 1499, 1514, 1516, 1524, 1578, 1587, 3035, 3052, 3053, 3063, 3067, 3077, 3092, 3114, 3123, 3128, 3134, 3136, 3144, 3152, 3167, 3190, 3196, 3219
Zero-point energy: 824 kJ/mol
Entropy at 298.15 K (vibrations below 60 cm^-1 counted as 60): 673.5 J/(mol K)
Rotational constants (GHz): 0.309, 0.152, 0.145

### CCOc1cnncc1S[C@@H]1S[C@]1(C[C@@H]1CCOO1)S(C)(=O)=O, C13H18N2O5S3

Vibrational wavenumbers, cm⁻¹: 18, 36, 41, 55, 70, 74, 83, 94, 102, 129, 142, 154, 162, 188, 191, 216, 231, 238, 248, 254, 263, 269, 285, 310, 332, 342, 347, 420, 427, 462, 486, 502, 512, 543, 582, 584, 609, 630, 676, 694, 738, 763, 768, 776, 800, 822, 838, 844, 870, 894, 904, 911, 950, 953, 955, 978, 983, 990, 1035, 1042, 1058, 1076, 1080, 1124, 1127, 1145, 1156, 1172, 1189, 1192, 1213, 1232, 1239, 1286, 1300, 1305, 1316, 1320, 1327, 1345, 1352, 1355, 1364, 1378, 1381, 1408, 1426, 1436, 1450, 1461, 1473, 1485, 1488, 1494, 1510, 1526, 1528, 1584, 1590, 3000, 3039, 3040, 3052, 3064, 3066, 3100, 3108, 3115, 3120, 3135, 3141, 3166, 3169, 3182, 3203, 3207, 3213
Zero-point energy: 824 kJ/mol
Entropy at 298.15 K (vibrations below 60 cm^-1 counted as 60): 674.2 J/(mol K)
Rotational constants (GHz): 0.311, 0.191, 0.185

### CCOc1cnncc1S[C@@H]1S[C@]1(C[C@H]1CCOO1)S(C)(=O)=O, C13H18N2O5S3

Vibrational wavenumbers, cm⁻¹: 26, 35, 42, 53, 66, 69, 84, 91, 105, 115, 138, 152, 161, 188, 214, 215, 235, 247, 253, 259, 267, 288, 291, 330, 334, 341, 349, 423, 448, 460, 492, 499, 508, 535, 583, 598, 631, 662, 676, 714, 738, 758, 774, 789, 822, 826, 837, 844, 854, 890, 899, 943, 951, 955, 970, 977, 983, 990, 1019, 1033, 1046, 1068, 1082, 1095, 1127, 1147, 1149, 1171, 1185, 1189, 1199, 1242, 1253, 1286, 1287, 1294, 1311, 1315, 1317, 1318, 1342, 1350, 1351, 1363, 1380, 1404, 1405, 1436, 1448, 1464, 1467, 1489, 1495, 1499, 1508, 1516, 1522, 1584, 1592, 3036, 3052, 3056, 3059, 3064, 3082, 3094, 3110, 3123, 3128, 3134, 3142, 3144, 3169, 3176, 3201, 3201, 3212
Zero-point energy: 825 kJ/mol
Entropy at 298.15 K (vibrations below 60 cm^-1 counted as 60): 673.5 J/(mol K)
Rotational constants (GHz): 0.265, 0.207, 0.170

### CS[C@@]12C[C@@]1(N(C)c1nnc[nH]1)C[C@@H](NC(C)=O)C[C@@]2(F)SC, C14H22FN5OS2

Vibrational wavenumbers, cm⁻¹: 27, 44, 52, 61, 70, 76, 79, 102, 111, 116, 139, 146, 154, 174, 186, 191, 211, 221, 222, 233, 258, 263, 282, 302, 341, 349, 376, 379, 390, 400, 461, 476, 478, 487, 501, 533, 598, 626, 630, 636, 661, 691, 712, 738, 739, 759, 782, 792, 829, 840, 843, 867, 911, 933, 962, 966, 973, 976, 982, 989, 999, 1008, 1017, 1031, 1040, 1057, 1060, 1075, 1078, 1101, 1118, 1126, 1128, 1160, 1178, 1198, 1227, 1240, 1254, 1273, 1297, 1316, 1325, 1349, 1354, 1359, 1380, 1391, 1400, 1418, 1433, 1458, 1464, 1468, 1469, 1478, 1482, 1491, 1493, 1494, 1494, 1495, 1508, 1532, 1539, 1569, 1739, 3029, 3045, 3054, 3056, 3070, 3080, 3113, 3115, 3127, 3135, 3136, 3136, 3142, 3149, 3150, 3150, 3154, 3156, 3237, 3277, 3641, 3667
Zero-point energy: 955 kJ/mol
Entropy at 298.15 K (vibrations below 60 cm^-1 counted as 60): 688.4 J/(mol K)
Rotational constants (GHz): 0.268, 0.221, 0.181

### CS[C@@]12C[C@@]1(N(C)c1nnc[nH]1)C[C@H](NC(C)=O)C[C@@]2(F)SC, C14H22FN5OS2

Vibrational wavenumbers, cm⁻¹: 31, 48, 55, 68, 82, 91, 94, 100, 119, 130, 139, 149, 157, 181, 196, 205, 213, 218, 231, 240, 252, 262, 290, 298, 328, 344, 365, 390, 403, 448, 462, 478, 488, 499, 530, 565, 603, 614, 634, 649, 676, 688, 723, 735, 746, 768, 780, 791, 828, 851, 861, 876, 906, 931, 964, 968, 975, 976, 981, 986, 996, 1004, 1016, 1042, 1044, 1052, 1061, 1072, 1083, 1107, 1113, 1119, 1123, 1159, 1183, 1197, 1226, 1238, 1252, 1269, 1296, 1312, 1329, 1348, 1354, 1362, 1373, 1391, 1397, 1411, 1422, 1455, 1460, 1466, 1472, 1479, 1481, 1488, 1491, 1495, 1497, 1505, 1511, 1529, 1549, 1569, 1735, 3017, 3039, 3048, 3055, 3068, 3085, 3100, 3102, 3120, 3130, 3137, 3137, 3138, 3139, 3140, 3145, 3150, 3156, 3232, 3277, 3584, 3669
Zero-point energy: 956 kJ/mol
Entropy at 298.15 K (vibrations below 60 cm^-1 counted as 60): 678.4 J/(mol K)
Rotational constants (GHz): 0.303, 0.211, 0.176

### CS[C@@]12C[C@@]1(N(C)c1nnc[nH]1)C[C@H](NC(C)=O)C[C@]2(F)SC, C14H22FN5OS2

Vibrational wavenumbers, cm⁻¹: 33, 54, 63, 69, 80, 86, 90, 100, 103, 117, 134, 143, 153, 175, 194, 195, 201, 208, 232, 234, 246, 264, 297, 323, 338, 345, 361, 382, 406, 440, 470, 472, 484, 509, 517, 568, 616, 629, 638, 648, 677, 693, 728, 735, 744, 750, 784, 804, 830, 850, 869, 874, 904, 921, 960, 972, 976, 981, 984, 992, 998, 1013, 1016, 1046, 1046, 1052, 1060, 1075, 1091, 1103, 1108, 1113, 1126, 1157, 1182, 1194, 1219, 1239, 1248, 1267, 1289, 1313, 1327, 1351, 1353, 1358, 1370, 1390, 1396, 1410, 1421, 1453, 1460, 1468, 1471, 1479, 1481, 1491, 1492, 1495, 1497, 1498, 1510, 1526, 1548, 1568, 1737, 3015, 3040, 3054, 3055, 3076, 3086, 3101, 3105, 3126, 3129, 3132, 3136, 3139, 3140, 3146, 3152, 3153, 3160, 3230, 3277, 3583, 3631
Zero-point energy: 956 kJ/mol
Entropy at 298.15 K (vibrations below 60 cm^-1 counted as 60): 682.5 J/(mol K)
Rotational constants (GHz): 0.293, 0.224, 0.176